Enthalpies of isomers of C10H11N5O, computed (gas phase, 298.15 K, ±1.1 kJ/mol)

isomer: relative enthalpy (kJ/mol)
O/N=C/[C@@H](Nc1cnccn1)n1cccc1: 0.0
O/N=C\[C@@H](Nc1cnccn1)n1cccc1: 9.5